Conformers of N=C(CC(=O)O)Cc1ccc(Cl)cc1 (computed, isolated molecules, atoms numbered as in the SMILES, hydrogens last, ±0.4 kJ/mol)

conformer: shape | ΔE (kJ/mol)
1: N1-C2-C3-C4 7°; C2-C3-C4-O5 173°; C3-C4-O6-H18 3°; N1-C2-C7-C8 2°; C2-C7-C8-C9 90°; hydrogen bond O6-H···N1 1.71 Å | 0.0
2: N1-C2-C3-C4 109°; C2-C3-C4-O5 3°; C3-C4-O6-H18 179°; N1-C2-C7-C8 -10°; C2-C7-C8-C9 96° | 5.2
3: N1-C2-C3-C4 19°; C2-C3-C4-O5 162°; C3-C4-O6-H18 7°; N1-C2-C7-C8 122°; C2-C7-C8-C9 109°; hydrogen bond O6-H···N1 1.73 Å | 5.4
4: N1-C2-C3-C4 15°; C2-C3-C4-O5 168°; C3-C4-O6-H18 4°; N1-C2-C7-C8 -114°; C2-C7-C8-C9 63°; hydrogen bond O6-H···N1 1.73 Å | 5.6
5: N1-C2-C3-C4 122°; C2-C3-C4-O5 6°; C3-C4-O6-H18 -180°; N1-C2-C7-C8 130°; C2-C7-C8-C9 109° | 6.6